Electron affinities of radicals (computed, gas phase, 298.15 K, machine-learned potential, ±0.5 kcal/mol)

radical	anion	electron affinity (kcal/mol)
CCN1C[C](C(=O)OC)CC1=O	CCN1C[C-](C(=O)OC)CC1=O	43.1
CCN1CC(C(=O)OC)[CH]C1=O	CCN1CC(C(=O)OC)[CH-]C1=O	41.0
CCN1CC(C(C)C)[CH]C1=O	CCN1CC(C(C)C)[CH-]C1=O	35.1
CCN1CC(C(F)(F)F)[CH]C1=O	CCN1CC(C(F)(F)F)[CH-]C1=O	46.2